Computed heats of reaction (gas phase, 298.15 K, from a machine-learned potential, ±3 kJ/mol)

reaction	type	heat of reaction (kJ/mol)
COc1cnc(OC(C)=O)nc1 + C ⇌ CC + COc1cnc(OC=O)nc1	exchange of groups with methane	44.1
COc1cnc(OC)nc1 + ClCl ⇌ COc1ncc(OCCl)cn1 + Cl	chlorination of a saturated carbon	-124.4